Conformers, computed (gas phase, atoms numbered as in the SMILES, hydrogens last, machine-learned potential, ±0.4 kJ/mol)

**COC(=O)BCCC(C)=O**

| conformer | shape | ΔE (kJ/mol) |
| --- | --- | --- |
| 1 | C1-O2-C3-O4 0°; O2-C3-B5-C6 -93°; C3-B5-C6-C7 165°; B5-C6-C7-C8 165°; C6-C7-C8-C9 170° | 0.00 |
| 2 | C1-O2-C3-O4 0°; O2-C3-B5-C6 100°; C3-B5-C6-C7 82°; B5-C6-C7-C8 -177°; C6-C7-C8-C9 -177° | 1.00 |

**CN(CS(C)(=O)=O)C(=O)C[S@@](C)=O**

| conformer | shape | ΔE (kJ/mol) |
| --- | --- | --- |
| 1 | C1-N2-C3-S4 75°; N2-C3-S4-C5 57°; C1-N2-C8-O9 -175°; N2-C8-C10-S11 -95°; C8-C10-S11-C12 -70° | 0.00 |
| 2 | C1-N2-C3-S4 -74°; N2-C3-S4-C5 -55°; C1-N2-C8-O9 175°; N2-C8-C10-S11 103°; C8-C10-S11-C12 -171° | 8.26 |
| 3 | C1-N2-C3-S4 82°; N2-C3-S4-C5 -180°; C1-N2-C8-O9 6°; N2-C8-C10-S11 -81°; C8-C10-S11-C12 -44° | 8.75 |
| 4 | C1-N2-C3-S4 89°; N2-C3-S4-C5 103°; C1-N2-C8-O9 -168°; N2-C8-C10-S11 -84°; C8-C10-S11-C12 -33° | 9.00 |
| 5 | C1-N2-C3-S4 -83°; N2-C3-S4-C5 -180°; C1-N2-C8-O9 -5°; N2-C8-C10-S11 82°; C8-C10-S11-C12 169° | 14.82 |

**CN(C)COC(=O)COC(F)(F)F**

| conformer | shape | ΔE (kJ/mol) |
| --- | --- | --- |
| 1 | C1-N2-C4-O5 69°; N2-C4-O5-C6 -99°; C4-O5-C6-O7 -3°; O5-C6-C8-O9 -14°; C6-C8-O9-C10 -91° | 0.00 |
| 2 | C1-N2-C4-O5 62°; N2-C4-O5-C6 98°; C4-O5-C6-O7 1°; O5-C6-C8-O9 176°; C6-C8-O9-C10 -94° | 0.92 |
| 3 | C1-N2-C4-O5 65°; N2-C4-O5-C6 -177°; C4-O5-C6-O7 -3°; O5-C6-C8-O9 -14°; C6-C8-O9-C10 -89° | 2.01 |
| 4 | C1-N2-C4-O5 66°; N2-C4-O5-C6 178°; C4-O5-C6-O7 0°; O5-C6-C8-O9 176°; C6-C8-O9-C10 -94° | 4.05 |

**Nc1ccc(-c2cccc(/C=C\C=O)c2)cc1**

| conformer | shape | ΔE (kJ/mol) |
| --- | --- | --- |
| 1 | H18-N1-C2-C3 25°; C4-C5-C6-C7 -144°; C9-C10-C11-C12 141°; C11-C12-C13-O14 172° | 0.00 |
| 2 | H18-N1-C2-C3 27°; C4-C5-C6-C7 143°; C9-C10-C11-C12 142°; C11-C12-C13-O14 173° | 0.84 |
| 3 | H18-N1-C2-C3 -156°; C4-C5-C6-C7 143°; C9-C10-C11-C12 -42°; C11-C12-C13-O14 173° | 1.03 |
| 4 | H18-N1-C2-C3 -28°; C4-C5-C6-C7 -144°; C9-C10-C11-C12 -41°; C11-C12-C13-O14 174° | 1.36 |
| 5 | H18-N1-C2-C3 -158°; C4-C5-C6-C7 38°; C9-C10-C11-C12 -41°; C11-C12-C13-O14 174° | 1.36 |